# Calculated effects of one substituent (isolated molecules, 298.15 K, ±2 kJ/mol)

## Bond dissociation enthalpy

substituent,molecule,product,bond dissociation enthalpy (kJ/mol)
dimethylamino,CN(C)c1ccccc1-c1ccccc1,CN(C)c1ccc[c]c1-c1ccccc1 + [H],470
tert-butyl,CC(C)(C)c1ccccc1-c1ccccc1,CC(C)(C)c1ccc[c]c1-c1ccccc1 + [H],470
H,c1ccc(-c2ccccc2)cc1 (biphenyl),[c]1ccccc1-c1ccccc1 + [H],471
methylthio,CSc1ccccc1-c1ccccc1,CSc1ccc[c]c1-c1ccccc1 + [H],471
cyclopropyl,c1ccc(-c2ccccc2C2CC2)cc1,[c]1cccc(C2CC2)c1-c1ccccc1 + [H],471
methoxy,COc1ccccc1-c1ccccc1,COc1ccc[c]c1-c1ccccc1 + [H],471
isopropyl,CC(C)c1ccccc1-c1ccccc1,CC(C)c1ccc[c]c1-c1ccccc1 + [H],471
mercapto,Sc1ccccc1-c1ccccc1,Sc1ccc[c]c1-c1ccccc1 + [H],472
hydroxy,Oc1ccccc1-c1ccccc1,Oc1ccc[c]c1-c1ccccc1 + [H],472
fluoro,Fc1ccccc1-c1ccccc1,Fc1ccc[c]c1-c1ccccc1 + [H],472
carbamoyl,NC(=O)c1ccccc1-c1ccccc1,NC(=O)c1ccc[c]c1-c1ccccc1 + [H],473
ethynyl,C#Cc1ccccc1-c1ccccc1,C#Cc1ccc[c]c1-c1ccccc1 + [H],473
acetamido,CC(=O)Nc1ccccc1-c1ccccc1,CC(=O)Nc1ccc[c]c1-c1ccccc1 + [H],473
acetoxy,CC(=O)Oc1ccccc1-c1ccccc1,CC(=O)Oc1ccc[c]c1-c1ccccc1 + [H],473
bromo,Brc1ccccc1-c1ccccc1,Brc1ccc[c]c1-c1ccccc1 + [H],473
carboxy,O=C(O)c1ccccc1-c1ccccc1,O=C(O)c1ccc[c]c1-c1ccccc1 + [H],473
formyl,O=Cc1ccccc1-c1ccccc1,O=Cc1ccc[c]c1-c1ccccc1 + [H],474
trifluoromethyl,FC(F)(F)c1ccccc1-c1ccccc1,FC(F)(F)c1ccc[c]c1-c1ccccc1 + [H],474
methylsulfonyl,CS(=O)(=O)c1ccccc1-c1ccccc1,CS(=O)(=O)c1ccc[c]c1-c1ccccc1 + [H],474
cyano,N#Cc1ccccc1-c1ccccc1,N#Cc1ccc[c]c1-c1ccccc1 + [H],474

## Deprotonation enthalpy

substituent,molecule,product,deprotonation enthalpy (kJ/mol)
carboxy,CCCN(C)C(=O)CC(=O)O,CCCN(C)C(=O)[CH-]C(=O)O,1427
formyl,CCCN(C)C(=O)CC=O,CCCN(C)C(=O)[CH-]C=O,1442
cyano,CCCN(C)C(=O)CC#N,CCCN(C)C(=O)[CH-]C#N,1451
acetyl,CCCN(C)C(=O)CC(C)=O,CCCN(C)C(=O)[CH-]C(C)=O,1460
trifluoromethyl,CCCN(C)C(=O)CC(F)(F)F,CCCN(C)C(=O)[CH-]C(F)(F)F,1489
ethynyl,C#CCC(=O)N(C)CCC,C#C[CH-]C(=O)N(C)CCC,1500
mercapto,CCCN(C)C(=O)CS,CCCN(C)C(=O)[CH-]S,1524
bromo,CCCN(C)C(=O)CBr,CCCN(C)C(=O)[CH-]Br,1531
chloro,CCCN(C)C(=O)CCl,CCCN(C)C(=O)[CH-]Cl,1534
hydroxymethyl,CCCN(C)C(=O)CCO,CCCN(C)C(=O)[CH-]CO,1538
benzyl,CCCN(C)C(=O)CCc1ccccc1,CCCN(C)C(=O)[CH-]Cc1ccccc1,1546
tert-butyl,CCCN(C)C(=O)CC(C)(C)C,CCCN(C)C(=O)[CH-]C(C)(C)C,1554
aminomethyl,CCCN(C)C(=O)CCN,CCCN(C)C(=O)[CH-]CN,1556
cyclopropyl,CCCN(C)C(=O)CC1CC1,CCCN(C)C(=O)[CH-]C1CC1,1559
dimethylamino,CCCN(C)C(=O)CN(C)C,CCCN(C)C(=O)[CH-]N(C)C,1566
ethyl,CCCC(=O)N(C)CCC,CC[CH-]C(=O)N(C)CCC,1566
amino,CCCN(C)C(=O)CN,CCCN(C)C(=O)[CH-]N,1567
methoxy,CCCN(C)C(=O)COC,CCCN(C)C(=O)[CH-]OC,1569
H,CCCN(C)C(C)=O,[CH2-]C(=O)N(C)CCC,1574
methyl,CCCN(C)C(=O)CC,C[CH-]C(=O)N(C)CCC,1575

## Proton affinity

substituent,molecule,product,proton affinity (kJ/mol)
nitro,CC(=O)CS(=O)(=O)NC[N+](=O)[O-],CC(=O)CS(=O)(=[OH+])NC[N+](=O)[O-],801
chloro,CC(=O)CS(=O)(=O)NCCl,CC(=O)CS(=O)(=[OH+])NCCl,817
mercapto,CC(=O)CS(=O)(=O)NCS,CC(=O)CS(=O)(=[OH+])NCS,825
hydroxy,CC(=O)CS(=O)(=O)NCO,CC(=O)CS(=O)(=[OH+])NCO,827
H,CNS(=O)(=O)CC(C)=O,CNS(=O)(=[OH+])CC(C)=O,831
ethynyl,C#CCNS(=O)(=O)CC(C)=O,C#CCNS(=O)(=[OH+])CC(C)=O,832
methylthio,CSCNS(=O)(=O)CC(C)=O,CSCNS(=O)(=[OH+])CC(C)=O,836
methyl,CCNS(=O)(=O)CC(C)=O,CCNS(=O)(=[OH+])CC(C)=O,837
methoxycarbonyl,COC(=O)CNS(=O)(=O)CC(C)=O,COC(=O)CNS(=O)(=[OH+])CC(C)=O,837
ethyl,CCCNS(=O)(=O)CC(C)=O,CCCNS(=O)(=[OH+])CC(C)=O,840
formyl,CC(=O)CS(=O)(=O)NCC=O,CC(=O)CS(=O)(=[OH+])NCC=O,842
vinyl,C=CCNS(=O)(=O)CC(C)=O,C=CCNS(=O)(=[OH+])CC(C)=O,842
isopropyl,CC(=O)CS(=O)(=O)NCC(C)C,CC(=O)CS(=O)(=[OH+])NCC(C)C,842
cyclopropyl,CC(=O)CS(=O)(=O)NCC1CC1,CC(=O)CS(=O)(=[OH+])NCC1CC1,843
tert-butyl,CC(=O)CS(=O)(=O)NCC(C)(C)C,CC(=O)CS(=O)(=[OH+])NCC(C)(C)C,844
acetoxy,CC(=O)CS(=O)(=O)NCOC(C)=O,CC(=O)CS(=O)(=[OH+])NCOC(C)=O,848
phenyl,CC(=O)CS(=O)(=O)NCc1ccccc1,CC(=O)CS(=O)(=[OH+])NCc1ccccc1,849
carboxy,CC(=O)CS(=O)(=O)NCC(=O)O,CC(=O)CS(=O)(=[OH+])NCC(=O)O,852
acetyl,CC(=O)CNS(=O)(=O)CC(C)=O,CC(=O)CNS(=O)(=[OH+])CC(C)=O,858
benzyl,CC(=O)CS(=O)(=O)NCCc1ccccc1,CC(=O)CS(=O)(=[OH+])NCCc1ccccc1,865